# Isomers (calculated, gas phase, 298.15 K)

## C7H11ClN2O4 (±0.01 eV)

{"isomer": "O=[N+]([O-])[C@H]1CC[C@H](/C=N\\O)CO[C@@H]1Cl", "relative_enthalpy_ev": 0.000}
{"isomer": "O=[N+]([O-])[C@H]1CC[C@H](/C=N/O)CO[C@@H]1Cl", "relative_enthalpy_ev": 0.084}
{"isomer": "O=[N+]([O-])[C@H]1CC[C@H](/C=N\\O)CO[C@H]1Cl", "relative_enthalpy_ev": 0.104}
{"isomer": "O=[N+]([O-])[C@H]1CC[C@@H](/C=N/O)CO[C@H]1Cl", "relative_enthalpy_ev": 0.115}

## C4H10O2Si (±0.007 eV)

{"isomer": "OCC[C@H]1O[C@@H]1[SiH3]", "relative_enthalpy_ev": 0.000}
{"isomer": "OCC[C@H]1O[C@H]1[SiH3]", "relative_enthalpy_ev": 0.053}

## C8H9FO2S (±0.02 eV)

{"isomer": "O=C(O)[C@H](CCF)c1cccs1", "relative_enthalpy_ev": 0.000}
{"isomer": "CC(=O)O[C@H](F)Cc1cccs1", "relative_enthalpy_ev": 0.007}
{"isomer": "O=C(CCF)[C@H](O)c1cccs1", "relative_enthalpy_ev": 0.787}
{"isomer": "O=C(Cc1cccs1)[C@H](O)CF", "relative_enthalpy_ev": 0.806}
{"isomer": "O=C(CF)C[C@H](O)c1cccs1", "relative_enthalpy_ev": 0.873}
{"isomer": "FCCOC(=S)Cc1ccco1", "relative_enthalpy_ev": 1.614}

## C9H14O2 (±0.009 eV)

{"isomer": "CC(=O)OC/C=C/C1CCC1", "relative_enthalpy_ev": 0.000}
{"isomer": "CC(=O)OC/C=C\\C1CCC1", "relative_enthalpy_ev": 0.032}

## C11H10S (±0.01 eV)

{"isomer": "C#CCc1cccc(/C=C\\S)c1", "relative_enthalpy_ev": 0.000}
{"isomer": "C#CCc1cccc(/C=C/S)c1", "relative_enthalpy_ev": 0.003}

## C6H6ClF3 (±0.02 eV)

{"isomer": "FC(F)(F)[C@H]1CCC=C1Cl", "relative_enthalpy_ev": 0.000}
{"isomer": "FC(F)(F)C1=C[C@H](CCl)C1", "relative_enthalpy_ev": 1.094}

## C8H15ClO2 (±0.02 eV)

{"isomer": "CC(=O)O[C@H](CCCl)C(C)C", "relative_enthalpy_ev": 0.000}
{"isomer": "CC(=O)O[C@H](CCl)CC(C)C", "relative_enthalpy_ev": 0.022}
{"isomer": "CCC[C@H](C)OC(=O)CCCl", "relative_enthalpy_ev": 0.061}
{"isomer": "CC(C)C[C@H](C)OC(=O)CCl", "relative_enthalpy_ev": 0.190}
{"isomer": "COC(=O)[C@H](Cl)CCC(C)C", "relative_enthalpy_ev": 0.334}
{"isomer": "CO[C@H]1CC[C@H](Cl)C[C@@H]1CO", "relative_enthalpy_ev": 0.807}

## C4H8BNO4 (±0.009 eV)

{"isomer": "N[C@H]1COC(=O)[C@@H]1B(O)O", "relative_enthalpy_ev": 0.000}
{"isomer": "N[C@H]1COC(=O)[C@H]1B(O)O", "relative_enthalpy_ev": 0.001}